**Enthalpies of homolysis of CCOc1cc[nH]n1, calculated (gas phase, 298.15 K, ±0.02 eV)**

bond,radicals formed,enthalpy of homolysis (eV)
C-H,CCOc1[c]c[nH]n1 + [H],5.286
C-H,CCOc1c[c][nH]n1 + [H],5.166
C-O,CC[O] + [c]1cc[nH]n1,4.677
C-H,[CH2]COc1cc[nH]n1 + [H],4.451
N-H,CCOC1=N[N]C=C1 + [H],4.239
C-H,C[CH]Oc1cc[nH]n1 + [H],4.215
C-C,[CH3] + [CH2]Oc1cc[nH]n1,3.885
C-O,[CH2]C + [O]c1cc[nH]n1,2.938